Relaxed molecules: calculated positions (Å); atoms in the order of the SMILES, hydrogens last

atom x y z
C1 2.821 0.806 0.467
S2 2.533 0.343 2.179
C3 0.781 0.253 2.264
C4 0.227 -0.222 3.460
C5 -1.148 -0.314 3.597
C6 -1.989 0.042 2.546
C7 -1.450 0.490 1.341
C8 -2.348 0.845 0.230
C9 -2.135 0.670 -1.085
C10 -0.989 -0.007 -1.720
C11 -0.497 -1.226 -1.241
C12 0.591 -1.843 -1.840
C13 1.196 -1.238 -2.936
Cl14 2.568 -1.993 -3.675
C15 0.713 -0.044 -3.450
C16 -0.384 0.558 -2.844
C17 -0.061 0.620 1.222
H18 2.451 1.807 0.258
H19 3.900 0.793 0.338
H20 2.370 0.087 -0.215
H21 0.878 -0.510 4.275
H22 -1.570 -0.672 4.526
H23 -3.062 -0.040 2.654
H24 -3.286 1.304 0.520
H25 -2.882 1.062 -1.765
H26 -0.968 -1.690 -0.386
H27 0.971 -2.782 -1.466
H28 1.188 0.404 -4.312
H29 -0.764 1.490 -3.241
H30 0.344 1.008 0.300

Bonds of each atom but hydrogen, with their lengths:
C1: S2 1.797, H18 1.087, H19 1.087, H20 1.089
S2: C1 1.797, C3 1.756
C3: S2 1.756, C4 1.401, C17 1.389
C4: C3 1.401, C5 1.385, H21 1.082
C5: C4 1.385, C6 1.392, H22 1.081
C6: C5 1.392, C7 1.394, H23 1.082
C7: C6 1.394, C8 1.472, C17 1.400
C8: C7 1.472, C9 1.344, H24 1.084
C9: C8 1.344, C10 1.475, H25 1.084
C10: C9 1.475, C11 1.399, C16 1.396
C11: C10 1.399, C12 1.387, H26 1.081
C12: C11 1.387, C13 1.390, H27 1.080
C13: C12 1.390, Cl14 1.732, C15 1.387
Cl14: C13 1.732
C15: C13 1.387, C16 1.390, H28 1.081
C16: C10 1.396, C15 1.390, H29 1.082
C17: C3 1.389, C7 1.400, H30 1.079

Double bond: C8=C9
Aromatic bonds: C3:C4, C3:C17, C4:C5, C5:C6, C6:C7, C7:C17, C10:C11, C10:C16, C11:C12, C12:C13, C13:C15, C15:C16

C8=C9 Z: C7 and C10 on the same side

SMILES: CSc1cccc(/C=C\c2ccc(Cl)cc2)c1

---

atom x y z
C1 1.764 -1.372 1.189
C2 0.713 -0.802 1.044
C3 -0.552 -0.108 0.831
C4 -1.274 -0.587 -0.428
S5 -0.464 0.137 -1.886
C6 0.412 1.472 -1.010
S7 -0.314 1.681 0.621
H8 2.688 -1.876 1.330
H9 -1.197 -0.231 1.701
H10 -1.220 -1.671 -0.517
H11 -2.312 -0.267 -0.393
H12 0.289 2.403 -1.556
H13 1.467 1.220 -0.925

Bonds of each atom but hydrogen, with their lengths:
C1: C2 1.204, H8 1.062
C2: C1 1.204, C3 1.459
C3: C2 1.459, C4 1.528, S7 1.817, H9 1.090
C4: C3 1.528, S5 1.818, H10 1.089, H11 1.087
S5: C4 1.818, C6 1.821
C6: S5 1.821, S7 1.797, H12 1.086, H13 1.088
S7: C3 1.817, C6 1.797

Triple bond: C1#C2

SMILES: C#C[C@@H]1CSCS1